Enthalpies of isomers (calculated, gas phase, 298.15 K):

C10H9N7O5 (±1.3 kJ/mol)

isomer: ΔH relative to the lowest isomer listed (kJ/mol)
- O=Cc1nnnc(COCn2cnc(/C=N\O)c2)c1[N+](=O)[O-]: 0
- O=Cc1nnnc(COCn2cnc(/C=N/O)c2)c1[N+](=O)[O-]: 7

C9H14F3NO (±3 kJ/mol)

- CC(C)(C)N1C[C@H](C(F)(F)F)CC1=O: 0
- FC(F)(F)O[C@H]1C[C@@H]2CCC[C@@H]2CN1: 50
- OC[C@H]1C[C@H]2NCC[C@H]2[C@@H]1C(F)(F)F: 64
- FC(F)(F)O[C@]12CCCN[C@H]1CCC2: 65
- FC(F)(F)O[C@]12CCC[C@H]1CCNC2: 70
- FC(F)(F)O[C@]12CCC[C@H]1CNCC2: 73
- FC(F)(F)O[C@@H]1C[C@@H]2CCNC[C@@H]2C1: 74
- C[C@]12C[C@H](C(F)(F)F)N[C@H]1CCCO2: 76
- FC(F)(F)[C@]12CCCC[C@@H]1CNCO2: 99
- FC(F)(F)[C@]12CCNC[C@H]1CCCO2: 114
- FC(F)(F)[C@]12CCCOC[C@H]1CCN2: 120
- C=C[C@H]1CCCNC[C@@H]1OC(F)(F)F: 160

C6H10O2Si (±1.7 kJ/mol)

- C#CCC[SiH2]CC(=O)O: 0
- COC(=O)/C=C/C=C/[SiH3]: 6

C7H10F3NO (±0.9 kJ/mol)

- O=C[C@H]1CCC[C@H](C(F)(F)F)N1: 0
- O=C[C@H]1CCC[C@@H](C(F)(F)F)N1: 3